Acidities, calculated (gas phase, 298.15 K, ±0.019 eV)

C#CC=CC(C)(C)C:

| ion formed | atom | deprotonation enthalpy (eV) |
| --- | --- | --- |
| [C-]#CC=CC(C)(C)C | C | 16.176 |

C#CC=CC1CC1:

| ion formed | atom | deprotonation enthalpy (eV) |
| --- | --- | --- |
| [C-]#CC=CC1CC1 | C | 16.232 |

C#CC=CCC#C:

| ion formed | atom | deprotonation enthalpy (eV) |
| --- | --- | --- |
| [C-]#CC=CCC#C | C | 16.047 |
| [C-]#CCC=CC#C | C | 16.235 |